**Computed bond lengths and angles (gas phase, atoms numbered as in the SMILES, hydrogens last)**

CC(C)(C)[C@]12CC[C@@H]1CC[C@H](C(F)(F)F)N2

{"bond": "C1-C2", "length_angstrom": 1.533}
{"bond": "C2-C3", "length_angstrom": 1.532}
{"bond": "C2-C4", "length_angstrom": 1.537}
{"bond": "C2-C5", "length_angstrom": 1.568}
{"bond": "C5-C6", "length_angstrom": 1.569}
{"bond": "C6-C7", "length_angstrom": 1.558}
{"bond": "C7-C8", "length_angstrom": 1.537}
{"bond": "C8-C9", "length_angstrom": 1.507}
{"bond": "C9-C10", "length_angstrom": 1.559}
{"bond": "C10-C11", "length_angstrom": 1.551}
{"bond": "C11-C12", "length_angstrom": 1.514}
{"bond": "C12-F13", "length_angstrom": 1.337}
{"bond": "C12-F14", "length_angstrom": 1.345}
{"bond": "C12-F15", "length_angstrom": 1.335}
{"bond": "C11-N16", "length_angstrom": 1.474}
{"bond": "C8-C5", "length_angstrom": 1.537}
{"bond": "N16-C5", "length_angstrom": 1.464}
{"bond": "C1-H17", "length_angstrom": 1.088}
{"bond": "C1-H18", "length_angstrom": 1.088}
{"bond": "C1-H19", "length_angstrom": 1.091}
{"bond": "C3-H20", "length_angstrom": 1.088}
{"bond": "C3-H21", "length_angstrom": 1.091}
{"bond": "C3-H22", "length_angstrom": 1.090}
{"bond": "C4-H23", "length_angstrom": 1.089}
{"bond": "C4-H24", "length_angstrom": 1.091}
{"bond": "C4-H25", "length_angstrom": 1.091}
{"bond": "C6-H26", "length_angstrom": 1.087}
{"bond": "C6-H27", "length_angstrom": 1.088}
{"bond": "C7-H28", "length_angstrom": 1.084}
{"bond": "C7-H29", "length_angstrom": 1.087}
{"bond": "C8-H30", "length_angstrom": 1.094}
{"bond": "C9-H31", "length_angstrom": 1.090}
{"bond": "C9-H32", "length_angstrom": 1.090}
{"bond": "C10-H33", "length_angstrom": 1.086}
{"bond": "C10-H34", "length_angstrom": 1.089}
{"bond": "C11-H35", "length_angstrom": 1.093}
{"bond": "N16-H36", "length_angstrom": 1.009}

{"angle": "C1-C2-C3", "value_degrees": 106.2}
{"angle": "C1-C2-C4", "value_degrees": 107.0}
{"angle": "C1-C2-C5", "value_degrees": 114.5}
{"angle": "C3-C2-C4", "value_degrees": 107.4}
{"angle": "C3-C2-C5", "value_degrees": 114.2}
{"angle": "C4-C2-C5", "value_degrees": 107.1}
{"angle": "C2-C5-C6", "value_degrees": 110.1}
{"angle": "C2-C5-C8", "value_degrees": 121.9}
{"angle": "C2-C5-N16", "value_degrees": 111.2}
{"angle": "C6-C5-C8", "value_degrees": 85.1}
{"angle": "C6-C5-N16", "value_degrees": 120.2}
{"angle": "C8-C5-N16", "value_degrees": 106.8}
{"angle": "C5-C6-C7", "value_degrees": 88.9}
{"angle": "C6-C7-C8", "value_degrees": 85.5}

N#C[C@]1(/C=N\O)Cc2[nH]cnc2CN1

{"bond": "N1#C2", "length_angstrom": 1.157}
{"bond": "C2-C3", "length_angstrom": 1.490}
{"bond": "C3-C4", "length_angstrom": 1.516}
{"bond": "C4=N5", "length_angstrom": 1.274}
{"bond": "N5-O6", "length_angstrom": 1.396}
{"bond": "C3-C7", "length_angstrom": 1.543}
{"bond": "C7-C8", "length_angstrom": 1.483}
{"bond": "C8:N9", "length_angstrom": 1.375}
{"bond": "N9:C10", "length_angstrom": 1.364}
{"bond": "C10:N11", "length_angstrom": 1.311}
{"bond": "N11:C12", "length_angstrom": 1.375}
{"bond": "C12-C13", "length_angstrom": 1.486}
{"bond": "C13-N14", "length_angstrom": 1.471}
{"bond": "N14-C3", "length_angstrom": 1.462}
{"bond": "C12:C8", "length_angstrom": 1.360}
{"bond": "C4-H15", "length_angstrom": 1.082}
{"bond": "O6-H16", "length_angstrom": 0.960}
{"bond": "C7-H17", "length_angstrom": 1.092}
{"bond": "C7-H18", "length_angstrom": 1.092}
{"bond": "N9-H19", "length_angstrom": 1.003}
{"bond": "C10-H20", "length_angstrom": 1.076}
{"bond": "C13-H21", "length_angstrom": 1.097}
{"bond": "C13-H22", "length_angstrom": 1.089}
{"bond": "N14-H23", "length_angstrom": 1.011}

{"angle": "N1-C2-C3", "value_degrees": 177.6}
{"angle": "C2-C3-C4", "value_degrees": 109.0}
{"angle": "C2-C3-C7", "value_degrees": 108.0}
{"angle": "C2-C3-N14", "value_degrees": 112.7}
{"angle": "C4-C3-C7", "value_degrees": 108.7}
{"angle": "C4-C3-N14", "value_degrees": 109.3}
{"angle": "C7-C3-N14", "value_degrees": 109.0}
{"angle": "C3-C4-N5", "value_degrees": 127.3}
{"angle": "C4-N5-O6", "value_degrees": 111.7}
{"angle": "C3-C7-C8", "value_degrees": 107.1}
{"angle": "C7-C8-N9", "value_degrees": 129.0}
{"angle": "C7-C8-C12", "value_degrees": 125.7}
{"angle": "N9-C8-C12", "value_degrees": 105.3}
{"angle": "C8-N9-C10", "value_degrees": 106.7}

Sc1cnc(-c2ccccc2)cn1

{"bond": "S1-C2", "length_angstrom": 1.758}
{"bond": "C2:C3", "length_angstrom": 1.400}
{"bond": "C3:N4", "length_angstrom": 1.324}
{"bond": "N4:C5", "length_angstrom": 1.343}
{"bond": "C5-C6", "length_angstrom": 1.476}
{"bond": "C6:C7", "length_angstrom": 1.397}
{"bond": "C7:C8", "length_angstrom": 1.389}
{"bond": "C8:C9", "length_angstrom": 1.390}
{"bond": "C9:C10", "length_angstrom": 1.391}
{"bond": "C10:C11", "length_angstrom": 1.388}
{"bond": "C5:C12", "length_angstrom": 1.395}
{"bond": "C12:N13", "length_angstrom": 1.334}
{"bond": "N13:C2", "length_angstrom": 1.329}
{"bond": "C11:C6", "length_angstrom": 1.397}
{"bond": "S1-H14", "length_angstrom": 1.337}
{"bond": "C3-H15", "length_angstrom": 1.083}
{"bond": "C7-H16", "length_angstrom": 1.081}
{"bond": "C8-H17", "length_angstrom": 1.081}
{"bond": "C9-H18", "length_angstrom": 1.081}
{"bond": "C10-H19", "length_angstrom": 1.081}
{"bond": "C11-H20", "length_angstrom": 1.080}
{"bond": "C12-H21", "length_angstrom": 1.081}

{"angle": "S1-C2-C3", "value_degrees": 119.4}
{"angle": "S1-C2-N13", "value_degrees": 119.3}
{"angle": "C3-C2-N13", "value_degrees": 121.4}
{"angle": "C2-C3-N4", "value_degrees": 121.9}
{"angle": "C3-N4-C5", "value_degrees": 117.4}
{"angle": "N4-C5-C6", "value_degrees": 117.8}
{"angle": "N4-C5-C12", "value_degrees": 119.9}
{"angle": "C6-C5-C12", "value_degrees": 122.2}
{"angle": "C5-C6-C7", "value_degrees": 121.2}
{"angle": "C5-C6-C11", "value_degrees": 119.7}
{"angle": "C7-C6-C11", "value_degrees": 119.1}
{"angle": "C6-C7-C8", "value_degrees": 120.4}
{"angle": "C7-C8-C9", "value_degrees": 120.2}
{"angle": "C8-C9-C10", "value_degrees": 119.7}

Cc1ccc(/N=N/[C@]2(Cl)CCC[C@H](/C=C/CCc3cncs3)C2)o1

{"bond": "C1-C2", "length_angstrom": 1.481}
{"bond": "C2:C3", "length_angstrom": 1.362}
{"bond": "C3:C4", "length_angstrom": 1.425}
{"bond": "C4:C5", "length_angstrom": 1.362}
{"bond": "C5-N6", "length_angstrom": 1.381}
{"bond": "N6=N7", "length_angstrom": 1.247}
{"bond": "N7-C8", "length_angstrom": 1.459}
{"bond": "C8-Cl9", "length_angstrom": 1.800}
{"bond": "C8-C10", "length_angstrom": 1.527}
{"bond": "C10-C11", "length_angstrom": 1.523}
{"bond": "C11-C12", "length_angstrom": 1.524}
{"bond": "C12-C13", "length_angstrom": 1.534}
{"bond": "C13-C14", "length_angstrom": 1.499}
{"bond": "C14=C15", "length_angstrom": 1.333}
{"bond": "C15-C16", "length_angstrom": 1.496}
{"bond": "C16-C17", "length_angstrom": 1.539}
{"bond": "C17-C18", "length_angstrom": 1.494}
{"bond": "C18:C19", "length_angstrom": 1.364}
{"bond": "C19:N20", "length_angstrom": 1.374}
{"bond": "N20:C21", "length_angstrom": 1.299}
{"bond": "C21:S22", "length_angstrom": 1.723}
{"bond": "C13-C23", "length_angstrom": 1.522}
{"bond": "C5:O24", "length_angstrom": 1.362}
{"bond": "O24:C2", "length_angstrom": 1.360}
{"bond": "C23-C8", "length_angstrom": 1.527}
{"bond": "S22:C18", "length_angstrom": 1.721}
{"bond": "C1-H25", "length_angstrom": 1.089}
{"bond": "C1-H26", "length_angstrom": 1.089}
{"bond": "C1-H27", "length_angstrom": 1.087}
{"bond": "C3-H28", "length_angstrom": 1.075}
{"bond": "C4-H29", "length_angstrom": 1.075}
{"bond": "C10-H30", "length_angstrom": 1.093}
{"bond": "C10-H31", "length_angstrom": 1.090}
{"bond": "C11-H32", "length_angstrom": 1.090}
{"bond": "C11-H33", "length_angstrom": 1.091}
{"bond": "C12-H34", "length_angstrom": 1.092}
{"bond": "C12-H35", "length_angstrom": 1.095}
{"bond": "C13-H36", "length_angstrom": 1.095}
{"bond": "C14-H37", "length_angstrom": 1.088}
{"bond": "C15-H38", "length_angstrom": 1.085}
{"bond": "C16-H39", "length_angstrom": 1.092}
{"bond": "C16-H40", "length_angstrom": 1.092}
{"bond": "C17-H41", "length_angstrom": 1.091}
{"bond": "C17-H42", "length_angstrom": 1.092}
{"bond": "C19-H43", "length_angstrom": 1.080}
{"bond": "C21-H44", "length_angstrom": 1.079}
{"bond": "C23-H45", "length_angstrom": 1.094}
{"bond": "C23-H46", "length_angstrom": 1.091}

{"angle": "C1-C2-C3", "value_degrees": 133.3}
{"angle": "C1-C2-O24", "value_degrees": 116.3}
{"angle": "C3-C2-O24", "value_degrees": 110.4}
{"angle": "C2-C3-C4", "value_degrees": 106.4}
{"angle": "C3-C4-C5", "value_degrees": 105.9}
{"angle": "C4-C5-N6", "value_degrees": 127.3}
{"angle": "C4-C5-O24", "value_degrees": 110.7}
{"angle": "N6-C5-O24", "value_degrees": 122.0}
{"angle": "C5-N6-N7", "value_degrees": 114.8}
{"angle": "N6-N7-C8", "value_degrees": 116.4}
{"angle": "N7-C8-Cl9", "value_degrees": 113.5}
{"angle": "N7-C8-C10", "value_degrees": 107.0}
{"angle": "N7-C8-C23", "value_degrees": 106.5}
{"angle": "Cl9-C8-C10", "value_degrees": 109.1}

Cc1ccc(/N=N/[C@]2(Cl)CCC[C@@H](/C=C\CCc3cncs3)C2)o1

{"bond": "C1-C2", "length_angstrom": 1.481}
{"bond": "C2:C3", "length_angstrom": 1.364}
{"bond": "C3:C4", "length_angstrom": 1.422}
{"bond": "C4:C5", "length_angstrom": 1.365}
{"bond": "C5-N6", "length_angstrom": 1.384}
{"bond": "N6=N7", "length_angstrom": 1.251}
{"bond": "N7-C8", "length_angstrom": 1.476}
{"bond": "C8-Cl9", "length_angstrom": 1.803}
{"bond": "C8-C10", "length_angstrom": 1.520}
{"bond": "C10-C11", "length_angstrom": 1.529}
{"bond": "C11-C12", "length_angstrom": 1.525}
{"bond": "C12-C13", "length_angstrom": 1.529}
{"bond": "C13-C14", "length_angstrom": 1.496}
{"bond": "C14=C15", "length_angstrom": 1.338}
{"bond": "C15-C16", "length_angstrom": 1.507}
{"bond": "C16-C17", "length_angstrom": 1.527}
{"bond": "C17-C18", "length_angstrom": 1.499}
{"bond": "C18:C19", "length_angstrom": 1.365}
{"bond": "C19:N20", "length_angstrom": 1.375}
{"bond": "N20:C21", "length_angstrom": 1.299}
{"bond": "C21:S22", "length_angstrom": 1.721}
{"bond": "C13-C23", "length_angstrom": 1.533}
{"bond": "C5:O24", "length_angstrom": 1.359}
{"bond": "O24:C2", "length_angstrom": 1.356}
{"bond": "C23-C8", "length_angstrom": 1.519}
{"bond": "S22:C18", "length_angstrom": 1.724}
{"bond": "C1-H25", "length_angstrom": 1.089}
{"bond": "C1-H26", "length_angstrom": 1.087}
{"bond": "C1-H27", "length_angstrom": 1.089}
{"bond": "C3-H28", "length_angstrom": 1.076}
{"bond": "C4-H29", "length_angstrom": 1.075}
{"bond": "C10-H30", "length_angstrom": 1.088}
{"bond": "C10-H31", "length_angstrom": 1.092}
{"bond": "C11-H32", "length_angstrom": 1.091}
{"bond": "C11-H33", "length_angstrom": 1.092}
{"bond": "C12-H34", "length_angstrom": 1.091}
{"bond": "C12-H35", "length_angstrom": 1.096}
{"bond": "C13-H36", "length_angstrom": 1.087}
{"bond": "C14-H37", "length_angstrom": 1.088}
{"bond": "C15-H38", "length_angstrom": 1.086}
{"bond": "C16-H39", "length_angstrom": 1.094}
{"bond": "C16-H40", "length_angstrom": 1.094}
{"bond": "C17-H41", "length_angstrom": 1.092}
{"bond": "C17-H42", "length_angstrom": 1.093}
{"bond": "C19-H43", "length_angstrom": 1.079}
{"bond": "C21-H44", "length_angstrom": 1.079}
{"bond": "C23-H45", "length_angstrom": 1.092}
{"bond": "C23-H46", "length_angstrom": 1.090}

{"angle": "C1-C2-C3", "value_degrees": 133.3}
{"angle": "C1-C2-O24", "value_degrees": 116.6}
{"angle": "C3-C2-O24", "value_degrees": 110.1}
{"angle": "C2-C3-C4", "value_degrees": 106.7}
{"angle": "C3-C4-C5", "value_degrees": 105.6}
{"angle": "C4-C5-N6", "value_degrees": 135.4}
{"angle": "C4-C5-O24", "value_degrees": 110.7}
{"angle": "N6-C5-O24", "value_degrees": 113.8}
{"angle": "C5-N6-N7", "value_degrees": 112.9}
{"angle": "N6-N7-C8", "value_degrees": 113.6}
{"angle": "N7-C8-Cl9", "value_degrees": 103.6}
{"angle": "N7-C8-C10", "value_degrees": 116.6}
{"angle": "N7-C8-C23", "value_degrees": 105.9}
{"angle": "Cl9-C8-C10", "value_degrees": 109.1}